Computed positions (Å), molecules relaxed and distorted. Atoms in the order of the SMILES, hydrogens last

C#CC[C@@H](C=C)N/C=C\S(C)(=O)=O

0.829 eV higher:
Positions:
C1 -2.313 2.396 0.174
C2 -1.146 2.579 -0.065
C3 0.283 2.702 -0.341
C4 1.076 1.531 0.265
C5 1.088 1.605 1.769
C6 0.589 0.674 2.579
N7 0.544 0.285 -0.244
C8 1.322 -0.819 -0.302
C9 0.933 -2.111 -0.421
S10 -0.712 -2.472 -0.462
C11 -1.199 -2.646 -2.113
O12 -1.506 -1.565 0.209
O13 -0.799 -3.948 0.085
H14 -3.341 2.243 0.387
H15 0.661 3.639 0.069
H16 0.445 2.720 -1.419
H17 2.103 1.620 -0.098
H18 1.529 2.504 2.186
H19 0.621 0.802 3.651
H20 0.131 -0.230 2.199
H21 -0.444 0.121 -0.082
H22 2.387 -0.618 -0.276
H23 1.657 -2.904 -0.498
H24 -0.588 -3.379 -2.633
H25 -2.247 -2.938 -2.132
H26 -1.070 -1.653 -2.537

Relaxed:
Positions:
C1 -2.313 2.396 0.174
C2 -1.146 2.579 -0.065
C3 0.283 2.702 -0.341
C4 1.076 1.531 0.265
C5 1.088 1.605 1.769
C6 0.589 0.674 2.579
N7 0.544 0.285 -0.244
C8 1.322 -0.819 -0.302
C9 0.933 -2.111 -0.421
S10 -0.720 -2.607 -0.412
C11 -1.199 -2.646 -2.113
O12 -1.506 -1.565 0.209
O13 -0.799 -3.948 0.085
H14 -3.341 2.243 0.387
H15 0.661 3.639 0.069
H16 0.445 2.720 -1.419
H17 2.103 1.620 -0.098
H18 1.529 2.504 2.186
H19 0.621 0.802 3.651
H20 0.131 -0.230 2.199
H21 -0.444 0.121 -0.082
H22 2.387 -0.618 -0.276
H23 1.657 -2.904 -0.498
H24 -0.588 -3.379 -2.633
H25 -2.247 -2.938 -2.132
H26 -1.070 -1.653 -2.537

CC(=O)N/C=C\C[C@@H]1CO1

1.358 eV higher:
Positions:
C1 0.862 1.892 2.447
C2 0.145 2.064 1.128
O3 -0.367 3.184 0.833
N4 0.195 1.032 0.391
C5 -0.482 1.114 -0.874
C6 -0.358 0.089 -1.857
C7 0.469 -1.123 -1.788
C8 0.020 -2.195 -0.852
C9 -1.184 -2.231 -0.113
O10 0.076 -1.844 0.541
H11 1.863 2.102 2.337
H12 0.783 0.874 2.812
H13 0.387 2.577 3.211
H14 0.484 0.185 0.681
H15 -1.056 1.998 -1.014
H16 -1.061 0.269 -2.662
H17 1.549 -0.767 -1.533
H18 0.518 -1.418 -2.741
H19 0.571 -3.070 -0.962
H20 -1.646 -3.141 0.197
H21 -1.875 -1.408 -0.181

Relaxed:
Positions:
C1 0.869 1.872 2.487
C2 0.173 2.122 1.174
O3 -0.313 3.195 0.876
N4 0.166 1.046 0.321
C5 -0.505 1.085 -0.897
C6 -0.430 0.130 -1.831
C7 0.469 -1.074 -1.784
C8 0.089 -2.181 -0.830
C9 -1.174 -2.222 -0.098
O10 0.042 -1.832 0.564
H11 1.932 2.077 2.365
H12 0.755 0.843 2.823
H13 0.470 2.556 3.230
H14 0.451 0.141 0.665
H15 -1.105 1.973 -1.034
H16 -1.040 0.265 -2.712
H17 1.489 -0.769 -1.527
H18 0.525 -1.513 -2.781
H19 0.595 -3.125 -1.004
H20 -1.572 -3.173 0.227
H21 -1.884 -1.418 -0.238